Electron affinities of radicals, calculated (gas phase, 298.15 K, ±2 kJ/mol):

radical: anion, electron affinity (kJ/mol)
[O]c1ccc(C(=O)O)nc1: O=C(O)c1ccc([O-])cn1, 327.4
[O]C(=O)c1ccc(O)cn1: O=C([O-])c1ccc(O)cn1, 339.2
[O]C(=O)c1ccc([N+](=O)[O-])cn1: O=C([O-])c1ccc([N+](=O)[O-])cn1, 393.0
[O]C(=O)c1ccc([N+](=O)[O-])nc1: O=C([O-])c1ccc([N+](=O)[O-])nc1, 421.7